**Enthalpies of isomers (computed, isolated molecules, 298.15 K)**

**C14H17N5O (±1.3 kJ/mol)**

{"isomer": "CC(=O)N[C@H]1CC[C@@H](/C=N/c2ccnc3[nH]cnc23)C1", "delta_h_relative_to_the_lowest_isomer_listed_kj_per_mol": 0.0}
{"isomer": "CC(=O)N[C@H]1CC[C@H](/C=N/c2ccnc3[nH]cnc23)C1", "delta_h_relative_to_the_lowest_isomer_listed_kj_per_mol": 17.8}
{"isomer": "CC(=O)N[C@H]1CC[C@H](/C=N\\c2ccnc3[nH]cnc23)C1", "delta_h_relative_to_the_lowest_isomer_listed_kj_per_mol": 19.1}
{"isomer": "CC(=O)N[C@H]1CC[C@@H](/C=N\\c2ccnc3[nH]cnc23)C1", "delta_h_relative_to_the_lowest_isomer_listed_kj_per_mol": 22.4}

**C6H7ClO2S (±0.8 kJ/mol)**

{"isomer": "C=C/C=C(\\Cl)C(=O)[S@](C)=O", "delta_h_relative_to_the_lowest_isomer_listed_kj_per_mol": 0.0}
{"isomer": "C=C/C=C(/Cl)C(=O)[S@](C)=O", "delta_h_relative_to_the_lowest_isomer_listed_kj_per_mol": 23.9}

**C7H9NO2S (±2 kJ/mol)**

{"isomer": "CSc1cc(C(N)=O)c(C)o1", "delta_h_relative_to_the_lowest_isomer_listed_kj_per_mol": 0.0}
{"isomer": "CC(=O)NCOc1cccs1", "delta_h_relative_to_the_lowest_isomer_listed_kj_per_mol": 35.3}

**C7H11NO3 (±0.9 kJ/mol)**

{"isomer": "O=[N+]([O-])CO/C=C/C1CCC1", "delta_h_relative_to_the_lowest_isomer_listed_kj_per_mol": 0.0}
{"isomer": "O=[N+]([O-])CO/C=C\\C1CCC1", "delta_h_relative_to_the_lowest_isomer_listed_kj_per_mol": 2.9}